## Effects of one substituent, computed (isolated molecules, 298.15 K, ±1.8 kJ/mol)

### Bond dissociation enthalpy

substituent	molecule	product	bond dissociation enthalpy (kJ/mol)
4-fluorophenyl	Fc1ccc(CC(F)Br)cc1	Fc1ccc([CH]C(F)Br)cc1 + [H]	370.8
hydroxy	OCC(F)Br	O[CH]C(F)Br + [H]	390.3
carboxy	O=C(O)CC(F)Br	O=C(O)[CH]C(F)Br + [H]	398.5
methyl	CCC(F)Br	C[CH]C(F)Br + [H]	407.2
allyl	C=CCCC(F)Br	C=CC[CH]C(F)Br + [H]	410.4
nitro	O=[N+]([O-])CC(F)Br	O=[N+]([O-])[CH]C(F)Br + [H]	413.8
H	CC(F)Br	[CH2]C(F)Br + [H]	424.3

substituent	molecule	product	bond dissociation enthalpy (kJ/mol)
aminomethyl	NCC(Br)CO	NCC(Br)[CH]O + [H]	355.4
hydroxymethyl	OCC(Br)CO	O[CH]C(Br)CO + [H]	362.8
2-oxopropyl	CC(=O)CC(Br)CO	CC(=O)CC(Br)[CH]O + [H]	363.9
methylsulfonyl	CS(=O)(=O)C(Br)CO	CS(=O)(=O)C(Br)[CH]O + [H]	379.5
tert-butyl	CC(C)(C)C(Br)CO	CC(C)(C)C(Br)[CH]O + [H]	382.7
H	OCCBr	O[CH]CBr + [H]	384.8
acetoxy	CC(=O)OC(Br)CO	CC(=O)OC(Br)[CH]O + [H]	386.9
bromo	OCC(Br)Br	O[CH]C(Br)Br + [H]	387.3
cyclobutyl	OCC(Br)C1CCC1	O[CH]C(Br)C1CCC1 + [H]	388.7
fluoromethyl	OCC(Br)CF	O[CH]C(Br)CF + [H]	388.7
allyl	C=CCC(Br)CO	C=CCC(Br)[CH]O + [H]	388.9
isopropyl	CC(C)C(Br)CO	CC(C)C(Br)[CH]O + [H]	389.0
cyanomethyl	N#CCC(Br)CO	N#CCC(Br)[CH]O + [H]	389.2
carboxymethyl	O=C(O)CC(Br)CO	O=C(O)CC(Br)[CH]O + [H]	389.2
cyano	N#CC(Br)CO	N#CC(Br)[CH]O + [H]	389.7
chloromethyl	OCC(Br)CCl	O[CH]C(Br)CCl + [H]	389.7
nitro	O=[N+]([O-])C(Br)CO	O=[N+]([O-])C(Br)[CH]O + [H]	389.9
methyl	CC(Br)CO	CC(Br)[CH]O + [H]	390.2
fluoro	OCC(F)Br	O[CH]C(F)Br + [H]	390.3
ethyl	CCC(Br)CO	CCC(Br)[CH]O + [H]	390.6
difluoromethyl	OCC(Br)C(F)F	O[CH]C(Br)C(F)F + [H]	390.6
trifluoromethyl	OCC(Br)C(F)(F)F	O[CH]C(Br)C(F)(F)F + [H]	390.7
cyclopropyl	OCC(Br)C1CC1	O[CH]C(Br)C1CC1 + [H]	391.3
2-hydroxyethyl	OCCC(Br)CO	O[CH]C(Br)CCO + [H]	391.7
benzyl	OCC(Br)Cc1ccccc1	O[CH]C(Br)Cc1ccccc1 + [H]	391.8
propargyl	C#CCC(Br)CO	C#CCC(Br)[CH]O + [H]	393.3
trifluoromethoxy	OCC(Br)OC(F)(F)F	O[CH]C(Br)OC(F)(F)F + [H]	393.6
mercapto	OCC(S)Br	O[CH]C(S)Br + [H]	394.9
chloro	OCC(Cl)Br	O[CH]C(Cl)Br + [H]	397.8
hydroxy	OCC(O)Br	O[CH]C(O)Br + [H]	398.9
acetamido	CC(=O)NC(Br)CO	CC(=O)NC(Br)[CH]O + [H]	406.8

### Proton affinity

substituent	molecule	product	proton affinity (kJ/mol)
nitro	CS(=O)(=O)CSC[N+](=O)[O-]	CS(=O)(=O)C[SH+]C[N+](=O)[O-]	751.3
cyano	CS(=O)(=O)CSCC#N	CS(=O)(=O)C[SH+]CC#N	754.9
fluoro	CS(=O)(=O)CSCF	CS(=O)(=O)C[SH+]CF	762.2
trifluoromethyl	CS(=O)(=O)CSCC(F)(F)F	CS(=O)(=O)C[SH+]CC(F)(F)F	762.5
chloro	CS(=O)(=O)CSCCl	CS(=O)(=O)C[SH+]CCl	776.1
bromo	CS(=O)(=O)CSCBr	CS(=O)(=O)C[SH+]CBr	779.4
methylsulfonyl	CS(=O)(=O)CSCS(C)(=O)=O	CS(=O)(=O)C[SH+]CS(C)(=O)=O	780.3
acetoxy	CC(=O)OCSCS(C)(=O)=O	CC(=O)OC[SH+]CS(C)(=O)=O	783.0
hydroxy	CS(=O)(=O)CSCO	CS(=O)(=O)C[SH+]CO	793.3
ethynyl	C#CCSCS(C)(=O)=O	C#CC[SH+]CS(C)(=O)=O	799.7
mercapto	CS(=O)(=O)CSCS	CS(=O)(=O)C[SH+]CS	801.2
formyl	CS(=O)(=O)CSCC=O	CS(=O)(=O)C[SH+]CC=O	802.2
carboxy	CS(=O)(=O)CSCC(=O)O	CS(=O)(=O)C[SH+]CC(=O)O	802.5
H	CSCS(C)(=O)=O	C[SH+]CS(C)(=O)=O	807.3
methoxycarbonyl	COC(=O)CSCS(C)(=O)=O	COC(=O)C[SH+]CS(C)(=O)=O	808.2
methoxy	COCSCS(C)(=O)=O	COC[SH+]CS(C)(=O)=O	809.0
methylthio	CSCSCS(C)(=O)=O	CSC[SH+]CS(C)(=O)=O	811.0
vinyl	C=CCSCS(C)(=O)=O	C=CC[SH+]CS(C)(=O)=O	815.6
carbamoyl	CS(=O)(=O)CSCC(N)=O	CS(=O)(=O)C[SH+]CC(N)=O	817.5
acetyl	CC(=O)CSCS(C)(=O)=O	CC(=O)C[SH+]CS(C)(=O)=O	817.6
methyl	CCSCS(C)(=O)=O	CC[SH+]CS(C)(=O)=O	819.6
hydroxymethyl	CS(=O)(=O)CSCCO	CS(=O)(=O)C[SH+]CCO	821.3
cyclopropyl	CS(=O)(=O)CSCC1CC1	CS(=O)(=O)C[SH+]CC1CC1	823.7
ethyl	CCCSCS(C)(=O)=O	CCC[SH+]CS(C)(=O)=O	824.6
phenyl	CS(=O)(=O)CSCc1ccccc1	CS(=O)(=O)C[SH+]Cc1ccccc1	827.1
isopropyl	CC(C)CSCS(C)(=O)=O	CC(C)C[SH+]CS(C)(=O)=O	829.0
tert-butyl	CC(C)(C)CSCS(C)(=O)=O	CC(C)(C)C[SH+]CS(C)(=O)=O	832.3
2-hydroxyethyl	CS(=O)(=O)CSCCCO	CS(=O)(=O)C[SH+]CCCO	833.6
aminomethyl	CS(=O)(=O)CSCCN	CS(=O)(=O)C[SH+]CCN	839.2
benzyl	CS(=O)(=O)CSCCc1ccccc1	CS(=O)(=O)C[SH+]CCc1ccccc1	839.4